# Computed geometry (gas phase, Å, at the energy minimum)

16
C5H6FNO3
O -0.6384 1.5694 0.3358
F 1.2842 -0.4847 -1.5569
N 1.4849 0.1321 1.5042
C -2.5878 0.4480 -1.0552
O 3.5686 0.4208 0.4228
H 1.7963 -1.9714 -0.3120
C 1.5248 -0.9195 -0.2879
H -3.2454 -0.2656 -1.5359
O -1.5556 -0.3363 -0.4390
C 2.4584 -0.0048 0.5437
H -0.0246 -1.3856 1.2672
C -0.6301 0.3753 0.2051
H 1.4022 0.8174 2.2373
H -3.1214 1.0213 -0.3023
C 0.4363 -0.5420 0.7573
H -2.1525 1.1255 -1.7841

Structure: COC(=O)[C@@H]1NC(=O)[C@@H]1F

16
C5H6FNO3
C -1.6068 0.7865 0.0422
N -0.0907 1.9025 -0.8358
F -2.7733 0.3827 -0.5297
H -1.5802 0.4592 1.0802
O -1.6932 3.3276 0.1566
H 1.4266 -2.1117 1.7430
H 2.3717 -2.3319 0.2602
C 1.3835 -2.4206 0.7024
C -1.2236 2.2727 -0.1567
O 1.7044 0.1924 0.4945
H 1.0106 -3.4336 0.6155
O 0.4467 -1.6038 -0.0162
C -0.3218 0.4701 -0.7691
C 0.7390 -0.3014 -0.0256
H -0.5446 -0.0050 -1.7232
H 0.7516 2.4144 -1.0383

Structure: COC(=O)[C@@H]1NC(=O)[C@H]1F

22
C6H14BP
H 0.9312 1.1676 -1.9983
C 1.9897 -0.3500 0.7999
P -1.3908 0.5388 -1.5007
H 2.1719 -0.1838 -0.2536
H -2.5307 2.3582 -0.4006
H 2.7080 0.0504 1.5019
H -0.3410 -0.9396 2.9405
B -1.0845 -0.3460 0.0965
C 0.9264 -1.0461 1.2170
H -0.8482 2.8081 -0.7299
H -2.0488 2.8173 -2.0353
H 0.5149 -0.4316 -2.6429
H 0.3682 -1.8604 -0.6951
C 0.1538 0.5839 -2.4899
H -0.0509 1.0182 -3.4669
C -1.7258 2.3037 -1.1315
C -0.1049 -1.5691 0.2420
H -1.7565 -0.0164 1.0291
H -0.6016 -2.4437 0.6661
H 0.6792 -2.3656 2.8785
C 0.6543 -1.2947 2.6696
H 1.3863 -0.7990 3.3035

Structure: C=C(C)CBP(C)C